# Computed electron affinities of radicals (isolated molecules, 298.15 K, from a machine-learned potential, ±0.5 kcal/mol)

| radical | anion | electron affinity (kcal/mol) |
| --- | --- | --- |
| [C]#CN1CCC([N+](=O)[O-])C1 | [C-]#CN1CCC([N+](=O)[O-])C1 | 54.3 |
| O=C1OCC(F)[C]1B(O)O | O=C1OCC(F)[C-]1B(O)O | 71.9 |
| O=[N+]([O-])c1ccc(C2=CC(CF)=N[N]2)cc1 | O=[N+]([O-])c1ccc(-c2cc(CF)n[n-]2)cc1 | 85.0 |
| [O]B(O)C1C(=O)OCC1F | O=C1OCC(F)C1B([O-])O | 89.8 |